Electron affinities of radicals, calculated (gas phase, 298.15 K, ±0.02 eV)

radical,anion,electron affinity (eV)
[C]#COCc1cn[nH]n1,[C-]#COCc1cn[nH]n1,2.853
C#COCC1=N[N]N=C1,C#COCc1cn[n-]n1,3.765
[C]#CON=CC1CCCCC1C(=O)Oc1cccnc1,[C-]#CON=CC1CCCCC1C(=O)Oc1cccnc1,3.065
C#CON=CC1CCCC[C]1C(=O)Oc1cccnc1,C#CON=CC1CCCC[C-]1C(=O)Oc1cccnc1,2.347
[C]#CON=Cn1ncc(C(C)(C)NC)c1S(N)(=O)=O,[C-]#CON=Cn1ncc(C(C)(C)NC)c1S(N)(=O)=O,3.143
C#CON=Cn1ncc(C(C)(C)NC)c1S([NH])(=O)=O,C#CON=Cn1ncc(C(C)(C)NC)c1S([NH-])(=O)=O,4.368
[C]#CONC1CCCC1,[C-]#CONC1CCCC1,2.526
C#CO[N]C1CCCC1,C#CO[N-]C1CCCC1,1.404
[C]#COc1c(C)c([N+](=O)[O-])c(O)c(C)c1C(O)C=C,[C-]#COc1c(C)c([N+](=O)[O-])c(O)c(C)c1C(O)C=C,3.605
C#COc1c(C)c([N+](=O)[O-])c([O])c(C)c1C(O)C=C,C#COc1c(C)c([N+](=O)[O-])c([O-])c(C)c1C(O)C=C,3.240
C#COc1c(C)c([N+](=O)[O-])c(O)c(C)c1C([O])C=C,C#COc1c(C)c([N+](=O)[O-])c(O)c(C)c1C([O-])C=C,2.848
[C]#COc1nnc(Cl)[nH]1,[C-]#COc1nnc(Cl)[nH]1,3.914
C#COC1=NN=C(Cl)[N]1,C#COc1nnc(Cl)[n-]1,3.808
[C]#COc1nnon1,[C-]#COc1nnon1,3.659
[C]#CSC1CCCO1,[C-]#CSC1CCCO1,2.891